# Bond dissociation enthalpy by substituent, calculated (gas phase, 298.15 K, ±3 kJ/mol)

substituent: molecule | product | bond dissociation enthalpy (kJ/mol)
H: CCC(=O)Nc1ccccc1 | CCC([NH])=O + [c]1ccccc1 | 458.1
methyl: CCC(=O)Nc1cccc(C)c1 | CCC([NH])=O + Cc1c[c]ccc1 | 458.3
ethyl: CCC(=O)Nc1cccc(CC)c1 | CCC([NH])=O + CCc1c[c]ccc1 | 458.6
isopropyl: CCC(=O)Nc1cccc(C(C)C)c1 | CCC([NH])=O + CC(C)c1c[c]ccc1 | 459.2
tert-butyl: CCC(=O)Nc1cccc(C(C)(C)C)c1 | CCC([NH])=O + CC(C)(C)c1c[c]ccc1 | 459.3
hydroxymethyl: CCC(=O)Nc1cccc(CO)c1 | CCC([NH])=O + OCc1c[c]ccc1 | 459.3
vinyl: C=Cc1cccc(NC(=O)CC)c1 | C=Cc1c[c]ccc1 + CCC([NH])=O | 459.4
fluoro: CCC(=O)Nc1cccc(F)c1 | CCC([NH])=O + Fc1c[c]ccc1 | 459.8
aminomethyl: CCC(=O)Nc1cccc(CN)c1 | CCC([NH])=O + NCc1c[c]ccc1 | 460.0
amino: CCC(=O)Nc1cccc(N)c1 | CCC([NH])=O + Nc1c[c]ccc1 | 460.5
dimethylamino: CCC(=O)Nc1cccc(N(C)C)c1 | CCC([NH])=O + CN(C)c1c[c]ccc1 | 460.5
methylthio: CCC(=O)Nc1cccc(SC)c1 | CCC([NH])=O + CSc1c[c]ccc1 | 461.1
methoxy: CCC(=O)Nc1cccc(OC)c1 | CCC([NH])=O + COc1c[c]ccc1 | 461.1
methoxycarbonyl: CCC(=O)Nc1cccc(C(=O)OC)c1 | CCC([NH])=O + COC(=O)c1c[c]ccc1 | 461.3
cyano: CCC(=O)Nc1cccc(C#N)c1 | CCC([NH])=O + N#Cc1c[c]ccc1 | 461.3
formyl: CCC(=O)Nc1cccc(C=O)c1 | CCC([NH])=O + O=Cc1c[c]ccc1 | 461.7
methylsulfonyl: CCC(=O)Nc1cccc(S(C)(=O)=O)c1 | CCC([NH])=O + CS(=O)(=O)c1c[c]ccc1 | 462.2
acetamido: CCC(=O)Nc1cccc(NC(C)=O)c1 | CCC([NH])=O + CC(=O)Nc1c[c]ccc1 | 462.4
nitro: CCC(=O)Nc1cccc([N+](=O)[O-])c1 | CCC([NH])=O + O=[N+]([O-])c1c[c]ccc1 | 462.6
carbamoyl: CCC(=O)Nc1cccc(C(N)=O)c1 | CCC([NH])=O + NC(=O)c1c[c]ccc1 | 462.8